**Conformers, computed (gas phase, atoms numbered as in the SMILES, hydrogens last, ±0.4 kJ/mol)**

**CSCS(=O)(=O)[C@H]1[C@H](CN)[C@@H](NC(=O)c2nnsn2)[C@H]1SC**

conformer: shape | ΔE (kJ/mol)
1: C1-S2-C3-S4 -78°; S2-C3-S4-O5 56°; C3-S4-C7-C8 -176°; C7-C8-C9-N10 -48°; C8-C9-N10-H32 93° | 0.00
2: C1-S2-C3-S4 76°; S2-C3-S4-O5 -52°; C3-S4-C7-C8 89°; C7-C8-C9-N10 68°; C8-C9-N10-H32 -179° | 1.80
3: C1-S2-C3-S4 -75°; S2-C3-S4-O5 54°; C3-S4-C7-C8 81°; C7-C8-C9-N10 -49°; C8-C9-N10-H32 -80°; hydrogen bond N12-H···O5 2.22 Å | 7.52
4: C1-S2-C3-S4 121°; S2-C3-S4-O5 -167°; C3-S4-C7-C8 -162°; C7-C8-C9-N10 73°; C8-C9-N10-H32 63° | 7.59
5: C1-S2-C3-S4 77°; S2-C3-S4-O5 -40°; C3-S4-C7-C8 -57°; C7-C8-C9-N10 -177°; C8-C9-N10-H32 -70° | 9.97

**CSCS(=O)(=O)[C@H]1[C@@H](CN)[C@H](NC(=O)c2nnsn2)[C@H]1SC**

1: C1-S2-C3-S4 101°; S2-C3-S4-O5 55°; C3-S4-C7-C8 -173°; C7-C8-C9-N10 -73°; C8-C9-N10-H32 79°; hydrogen bond N10-H···O5 2.24 Å | 0.00
2: C1-S2-C3-S4 81°; S2-C3-S4-O5 -63°; C3-S4-C7-C8 -175°; C7-C8-C9-N10 177°; C8-C9-N10-H32 167°; hydrogen bond N10-H···O14 2.18 Å | 5.50
3: C1-S2-C3-S4 -77°; S2-C3-S4-O5 -177°; C3-S4-C7-C8 -179°; C7-C8-C9-N10 67°; C8-C9-N10-H32 -68° | 6.15
4: C1-S2-C3-S4 -84°; S2-C3-S4-O5 -76°; C3-S4-C7-C8 -177°; C7-C8-C9-N10 175°; C8-C9-N10-H32 -62° | 15.28
5: C1-S2-C3-S4 82°; S2-C3-S4-O5 -62°; C3-S4-C7-C8 71°; C7-C8-C9-N10 -76°; C8-C9-N10-H32 103°; hydrogen bond N10-H···O5 2.24 Å | 17.95

**CSCS(=O)(=O)[C@H]1OCCC[C@H]1C(C)(C)C**

1: C1-S2-C3-S4 80°; S2-C3-S4-O5 -56°; C3-S4-C7-O8 41°; C11-C12-C13-C14 48°; S4 on C7 axial; C13 on C12 equatorial | 0.00
2: C1-S2-C3-S4 -78°; S2-C3-S4-O5 27°; C3-S4-C7-O8 43°; C11-C12-C13-C14 -70°; S4 on C7 axial; C13 on C12 equatorial | 8.41
3: C1-S2-C3-S4 -82°; S2-C3-S4-O5 -70°; C3-S4-C7-O8 40°; C11-C12-C13-C14 173°; S4 on C7 axial; C13 on C12 equatorial | 8.57

**CSCS(=O)(=O)[C@H]1OCCC[C@@H]1C(C)(C)C**

1: C1-S2-C3-S4 78°; S2-C3-S4-O5 178°; C3-S4-C7-O8 57°; C11-C12-C13-C14 55° | 0.00
2: C1-S2-C3-S4 -104°; S2-C3-S4-O5 -55°; C3-S4-C7-O8 54°; C11-C12-C13-C14 43°; S4 on C7 axial; C13 on C12 axial | 6.50
3: C1-S2-C3-S4 81°; S2-C3-S4-O5 171°; C3-S4-C7-O8 40°; C11-C12-C13-C14 157°; S4 on C7 equatorial; C13 on C12 equatorial | 9.41
4: C1-S2-C3-S4 -80°; S2-C3-S4-O5 65°; C3-S4-C7-O8 50°; C11-C12-C13-C14 45°; S4 on C7 axial; C13 on C12 axial | 9.77
5: C1-S2-C3-S4 107°; S2-C3-S4-O5 171°; C3-S4-C7-O8 52°; C11-C12-C13-C14 -79°; S4 on C7 axial; C13 on C12 axial | 16.46

**CSCS(=O)(=O)c1ccnc(B(O)O)n1**

1: C1-S2-C3-S4 80°; S2-C3-S4-O5 171°; C3-S4-C7-C8 -129°; N10-C11-B12-O13 2°; C11-B12-O13-H23 -1° | 0.00
2: C1-S2-C3-S4 -82°; S2-C3-S4-O5 -67°; C3-S4-C7-C8 -128°; N10-C11-B12-O13 -178°; C11-B12-O13-H23 2° | 10.47
3: C1-S2-C3-S4 68°; S2-C3-S4-O5 -68°; C3-S4-C7-C8 90°; N10-C11-B12-O13 178°; C11-B12-O13-H23 -1° | 10.87
4: C1-S2-C3-S4 -67°; S2-C3-S4-O5 67°; C3-S4-C7-C8 -91°; N10-C11-B12-O13 -179°; C11-B12-O13-H23 1° | 10.89
5: C1-S2-C3-S4 -73°; S2-C3-S4-O5 5°; C3-S4-C7-C8 140°; N10-C11-B12-O13 2°; C11-B12-O13-H23 0°; hydrogen bond O13-H···N10 2.28 Å | 18.34

**CSCS(=O)(=O)c1csc(OCS(N)(=O)=O)n1**

1: C1-S2-C3-S4 79°; S2-C3-S4-O5 -53°; C3-S4-C7-C8 -112°; S9-C10-O11-C12 -169°; C10-O11-C12-S13 68° | 0.00
2: C1-S2-C3-S4 -79°; S2-C3-S4-O5 54°; C3-S4-C7-C8 122°; S9-C10-O11-C12 -180°; C10-O11-C12-S13 -91° | 3.38
3: C1-S2-C3-S4 -79°; S2-C3-S4-O5 54°; C3-S4-C7-C8 125°; S9-C10-O11-C12 171°; C10-O11-C12-S13 -92° | 5.62
4: C1-S2-C3-S4 70°; S2-C3-S4-O5 171°; C3-S4-C7-C8 -133°; S9-C10-O11-C12 172°; C10-O11-C12-S13 -72° | 6.89
5: C1-S2-C3-S4 78°; S2-C3-S4-O5 172°; C3-S4-C7-C8 -127°; S9-C10-O11-C12 179°; C10-O11-C12-S13 -176° | 11.14